Calculated conformers (gas phase, atoms numbered as in the SMILES, hydrogens last, from a machine-learned potential, ±0.004 eV):

NS(=O)(=O)/C=C\c1ccnc(C(F)(F)F)n1

conformer	shape	ΔE (eV)
1	H17-N1-S2-O3 173°; N1-S2-C5-C6 -79°; C5-C6-C7-C8 -142°; N10-C11-C12-F13 54°; hydrogen bond N1-H···N16 2.24 Å	0.000
2	H17-N1-S2-O3 173°; N1-S2-C5-C6 -79°; C5-C6-C7-C8 -142°; N10-C11-C12-F13 -74°; hydrogen bond N1-H···N16 2.24 Å	0.002
3	H17-N1-S2-O3 161°; N1-S2-C5-C6 82°; C5-C6-C7-C8 146°; N10-C11-C12-F13 -50°	0.027
4	H17-N1-S2-O3 126°; N1-S2-C5-C6 -154°; C5-C6-C7-C8 -38°; N10-C11-C12-F13 -50°	0.111
5	H17-N1-S2-O3 -7°; N1-S2-C5-C6 -152°; C5-C6-C7-C8 -40°; N10-C11-C12-F13 151°	0.113

NS(=O)(=O)/C=C/c1cnnnc1/C=N/c1cccc2ncccc12

conformer	shape	ΔE (eV)
1	H25-N1-S2-O3 128°; N1-S2-C5-C6 -4°; C5-C6-C7-C8 -49°; N11-C12-C13-N14 178°; C13-N14-C15-C16 -35°	0.000
2	H25-N1-S2-O3 -7°; N1-S2-C5-C6 -119°; C5-C6-C7-C8 -36°; N11-C12-C13-N14 160°; C13-N14-C15-C16 34°	0.007
3	H25-N1-S2-O3 139°; N1-S2-C5-C6 111°; C5-C6-C7-C8 -47°; N11-C12-C13-N14 170°; C13-N14-C15-C16 -40°	0.018
4	H25-N1-S2-O3 139°; N1-S2-C5-C6 122°; C5-C6-C7-C8 38°; N11-C12-C13-N14 -162°; C13-N14-C15-C16 131°	0.161

NS(=O)(=O)/C=C/c1cnnnc1/C=N\c1cccc2ncccc12

conformer	shape	ΔE (eV)
1	H25-N1-S2-O3 -14°; N1-S2-C5-C6 -128°; C5-C6-C7-C8 29°; N11-C12-C13-N14 -133°; C13-N14-C15-C16 52°; hydrogen bond N1-H···N20 2.11 Å	0.000
2	H25-N1-S2-O3 -11°; N1-S2-C5-C6 11°; C5-C6-C7-C8 -121°; N11-C12-C13-N14 -129°; C13-N14-C15-C16 51°	0.230
3	H25-N1-S2-O3 -10°; N1-S2-C5-C6 -116°; C5-C6-C7-C8 -132°; N11-C12-C13-N14 -121°; C13-N14-C15-C16 57°	0.267
4	H25-N1-S2-O3 16°; N1-S2-C5-C6 127°; C5-C6-C7-C8 -108°; N11-C12-C13-N14 -134°; C13-N14-C15-C16 49°	0.274
5	H25-N1-S2-O3 -1°; N1-S2-C5-C6 121°; C5-C6-C7-C8 -134°; N11-C12-C13-N14 -125°; C13-N14-C15-C16 -122°	0.338